# Bond lengths and angles of COC(=O)N1CC[C@@H](Cc2ccccc2)CC1=O (computed, isolated molecules, atoms numbered as in the SMILES, hydrogens last)

bond: length (Å)
C1-O2: 1.431
O2-C3: 1.327
C3=O4: 1.207
C3-N5: 1.399
N5-C6: 1.473
C6-C7: 1.513
C7-C8: 1.518
C8-C9: 1.530
C9-C10: 1.504
C10:C11: 1.393
C11:C12: 1.392
C12:C13: 1.390
C13:C14: 1.392
C14:C15: 1.389
C8-C16: 1.522
C16-C17: 1.513
C17=O18: 1.207
C17-N5: 1.405
C15:C10: 1.396

angle: value (degrees)
C1-O2-C3: 114.0
O2-C3-O4: 124.8
O2-C3-N5: 112.6
O4-C3-N5: 122.5
C3-N5-C6: 114.0
C3-N5-C17: 122.1
C6-N5-C17: 120.9
N5-C6-C7: 111.9
C6-C7-C8: 110.5
C7-C8-C9: 112.9
C7-C8-C16: 108.1
C9-C8-C16: 110.5
C8-C9-C10: 112.9
C9-C10-C11: 121.2